# Conformers, computed (gas phase, atoms numbered as in the SMILES, hydrogens last, ±0.1 kcal/mol)

## COC(=O)C[C@](N)(C#N)c1ccco1

conformer: shape | ΔE (kcal/mol)
- 1: C1-O2-C3-O4 -1°; O2-C3-C5-C6 155°; C3-C5-C6-N7 65°; C5-C6-N7-H20 -178°; C5-C6-C10-C11 -109°; hydrogen bond N7-H···O4 2.14 Å | 0.00
- 2: C1-O2-C3-O4 -1°; O2-C3-C5-C6 173°; C3-C5-C6-N7 61°; C5-C6-N7-H20 -66°; C5-C6-C10-C11 127°; hydrogen bond N7-H···O4 2.17 Å | 0.08
- 3: C1-O2-C3-O4 1°; O2-C3-C5-C6 -164°; C3-C5-C6-N7 -64°; C5-C6-N7-H20 66°; C5-C6-C10-C11 -132°; hydrogen bond N7-H···O4 2.17 Å | 1.38
- 4: C1-O2-C3-O4 0°; O2-C3-C5-C6 -152°; C3-C5-C6-N7 -64°; C5-C6-N7-H20 51°; C5-C6-C10-C11 -143°; hydrogen bond N7-H···O4 2.18 Å | 1.79
- 5: C1-O2-C3-O4 -3°; O2-C3-C5-C6 -41°; C3-C5-C6-N7 76°; C5-C6-N7-H20 -177°; C5-C6-C10-C11 -109° | 1.83

## C#CCC(=O)CCC(=O)CCO

- 1: C2-C3-C4-O5 142°; C3-C4-C6-C7 -166°; C4-C6-C7-C8 64°; C6-C7-C8-O9 20°; C7-C8-C10-C11 -177°; hydrogen bond O12-H···O9 2.19 Å | 0.00
- 2: C2-C3-C4-O5 -140°; C3-C4-C6-C7 159°; C4-C6-C7-C8 -64°; C6-C7-C8-O9 -9°; C7-C8-C10-C11 -177°; hydrogen bond O12-H···O9 2.17 Å | 0.01
- 3: C2-C3-C4-O5 -145°; C3-C4-C6-C7 171°; C4-C6-C7-C8 -63°; C6-C7-C8-O9 -27°; C7-C8-C10-C11 178°; hydrogen bond O12-H···O9 2.18 Å | 0.02
- 4: C2-C3-C4-O5 12°; C3-C4-C6-C7 -158°; C4-C6-C7-C8 65°; C6-C7-C8-O9 12°; C7-C8-C10-C11 -168°; hydrogen bond O12-H···O9 2.15 Å | 1.57
- 5: C2-C3-C4-O5 144°; C3-C4-C6-C7 -175°; C4-C6-C7-C8 -179°; C6-C7-C8-O9 2°; C7-C8-C10-C11 -174°; hydrogen bond O12-H···O9 2.15 Å | 1.85

## C=C[C@H](Br)N/C=C\C(C)=O

- 1: C1-C2-C3-Br4 129°; C2-C3-N5-C6 -160°; C3-N5-C6-C7 -168°; C6-C7-C8-C9 178°; hydrogen bond N5-H···O10 1.89 Å | 0.00
- 2: C1-C2-C3-Br4 -108°; C2-C3-N5-C6 -167°; C3-N5-C6-C7 -168°; C6-C7-C8-C9 177°; hydrogen bond N5-H···O10 1.90 Å | 0.69
- 3: C1-C2-C3-Br4 -3°; C2-C3-N5-C6 49°; C3-N5-C6-C7 167°; C6-C7-C8-C9 -178°; hydrogen bond N5-H···O10 1.90 Å | 1.68
- 4: C1-C2-C3-Br4 -113°; C2-C3-N5-C6 49°; C3-N5-C6-C7 168°; C6-C7-C8-C9 -178°; hydrogen bond N5-H···O10 1.88 Å | 2.27

## CSCN(C)C(=O)CC1CC1

- 1: C1-S2-C3-N4 66°; S2-C3-N4-C5 71°; C3-N4-C6-O7 -3°; N4-C6-C8-C9 -79°; C6-C8-C9-C10 -73° | 0.00
- 2: C1-S2-C3-N4 68°; S2-C3-N4-C5 73°; C3-N4-C6-O7 1°; N4-C6-C8-C9 75°; C6-C8-C9-C10 75° | 0.56
- 3: C1-S2-C3-N4 -67°; S2-C3-N4-C5 -74°; C3-N4-C6-O7 -3°; N4-C6-C8-C9 180°; C6-C8-C9-C10 -90° | 0.65
- 4: C1-S2-C3-N4 -66°; S2-C3-N4-C5 -65°; C3-N4-C6-O7 5°; N4-C6-C8-C9 -81°; C6-C8-C9-C10 -75° | 0.77
- 5: C1-S2-C3-N4 -61°; S2-C3-N4-C5 -65°; C3-N4-C6-O7 -173°; N4-C6-C8-C9 -175°; C6-C8-C9-C10 158° | 1.51

## NCCOCOCC1CC1

- 1: H11-N1-C2-C3 -53°; N1-C2-C3-O4 61°; C2-C3-O4-C5 -174°; C3-O4-C5-O6 -63°; O4-C5-O6-C7 -66° | 0.00
- 2: H11-N1-C2-C3 53°; N1-C2-C3-O4 -62°; C2-C3-O4-C5 171°; C3-O4-C5-O6 64°; O4-C5-O6-C7 60° | 0.89
- 3: H11-N1-C2-C3 -177°; N1-C2-C3-O4 64°; C2-C3-O4-C5 -174°; C3-O4-C5-O6 -66°; O4-C5-O6-C7 -70° | 0.90
- 4: H11-N1-C2-C3 -56°; N1-C2-C3-O4 62°; C2-C3-O4-C5 86°; C3-O4-C5-O6 67°; O4-C5-O6-C7 65° | 1.07
- 5: H11-N1-C2-C3 61°; N1-C2-C3-O4 -179°; C2-C3-O4-C5 -178°; C3-O4-C5-O6 66°; O4-C5-O6-C7 68° | 1.35

## C[Si](C)(C)c1cnccc1C(=O)N[C@H]1NCC[C@H]1C(F)(F)F

- 1: C1-Si2-C5-C6 -132°; C9-C10-C11-O12 -140°; C10-C11-N13-C14 177°; C11-N13-C14-N15 66°; C17-C18-C19-F20 54° | 0.00
- 2: C1-Si2-C5-C6 135°; C9-C10-C11-O12 131°; C10-C11-N13-C14 -175°; C11-N13-C14-N15 117°; C17-C18-C19-F20 -55° | 0.33
- 3: C1-Si2-C5-C6 -129°; C9-C10-C11-O12 -149°; C10-C11-N13-C14 179°; C11-N13-C14-N15 145°; C17-C18-C19-F20 -56° | 0.50
- 4: C1-Si2-C5-C6 15°; C9-C10-C11-O12 139°; C10-C11-N13-C14 178°; C11-N13-C14-N15 161°; C17-C18-C19-F20 -53° | 1.44